**Calculated bonds broken and formed (gas phase, 298.15 K, bond dissociation enthalpies in kcal/mol, ±0.6 kcal/mol)**

CC(=O)NCOC(=O)Cc1ccccc1 + Cl → ClCc1ccccc1 + CC(=O)NCOC=O
Broken: C-C in CC(=O)NCOC(=O)Cc1ccccc1 82.7, Cl-H in Cl 103.0
Formed: C-Cl in ClCc1ccccc1 71.6, C-H in CC(=O)NCOC=O 99.4
ΔH = 185.7 - 171.0 = 14.7 kcal/mol